## Enthalpies of homolysis, computed (gas phase, 298.15 K, some bonds left out, ±2 kJ/mol)

### c1nc2c(o1)CCCC2

bond	radicals formed	enthalpy of homolysis (kJ/mol)
C-H	[c]1nc2c(o1)CCCC2 + hydrogen atom, [H]	494.8
C-H	[CH]1CCCc2ncoc21 + hydrogen atom, [H]	358.3
C-H	[CH]1CCc2ncoc2C1 + hydrogen atom, [H]	415.6
C-H	[CH]1CCc2ocnc2C1 + hydrogen atom, [H]	415.0
C-H	[CH]1CCCc2ocnc21 + hydrogen atom, [H]	372.3

### CP(C)c1ccsn1

bond	radicals formed	enthalpy of homolysis (kJ/mol)
C-P	methyl radical, [CH3] + C[P]c1ccsn1	294.5
C-P	C[P]C + [c]1ccsn1	354.6
C-H	[CH2]P(C)c1ccsn1 + hydrogen atom, [H]	409.5
C-H	CP(C)c1[c]csn1 + hydrogen atom, [H]	485.5
C-H	CP(C)c1c[c]sn1 + hydrogen atom, [H]	488.1

### CSc1cc(CN)cc(Cc2ccccc2)n1

bond	radicals formed	enthalpy of homolysis (kJ/mol)
C-S	methyl radical, [CH3] + NCc1cc([S])nc(Cc2ccccc2)c1	305.7
C-S	C[S] + NCc1c[c]nc(Cc2ccccc2)c1	353.2
C-C	CSc1c[c]cc(Cc2ccccc2)n1 + [CH2]N	398.7
C-N	[CH2]c1cc(Cc2ccccc2)nc(SC)c1 + amino radical, [NH2]	311.1
C-C	CSc1cc(CN)c[c]n1 + benzyl radical, [CH2]c1ccccc1	368.4
C-C	[CH2]c1cc(CN)cc(SC)n1 + phenyl radical, [c]1ccccc1	383.8
C-H	[CH2]Sc1cc(CN)cc(Cc2ccccc2)n1 + hydrogen atom, [H]	395.5
C-H	CSc1[c]c(CN)cc(Cc2ccccc2)n1 + hydrogen atom, [H]	476.1
C-H	CSc1cc([CH]N)cc(Cc2ccccc2)n1 + hydrogen atom, [H]	333.7
N-H	CSc1cc(C[NH])cc(Cc2ccccc2)n1 + hydrogen atom, [H]	418.8
C-H	CSc1cc(CN)[c]c(Cc2ccccc2)n1 + hydrogen atom, [H]	475.7
C-H	CSc1cc(CN)cc([CH]c2ccccc2)n1 + hydrogen atom, [H]	340.6
C-H	CSc1cc(CN)cc(Cc2[c]cccc2)n1 + hydrogen atom, [H]	470.9
C-H	CSc1cc(CN)cc(Cc2c[c]ccc2)n1 + hydrogen atom, [H]	470.3
C-H	CSc1cc(CN)cc(Cc2cc[c]cc2)n1 + hydrogen atom, [H]	471.9

### CC(N)CCF

bond	radicals formed	enthalpy of homolysis (kJ/mol)
C-C	methyl radical, [CH3] + N[CH]CCF	344.6
C-N	C[CH]CCF + amino radical, [NH2]	361.2
C-C	C[CH]N + [CH2]CF	350.3
C-C	[CH2]C(C)N + [CH2]F	387.9
C-F	[CH2]CC(C)N + fluorine atom, [F]	471.9
C-H	[CH2]C(N)CCF + hydrogen atom, [H]	427.0
C-H	C[C](N)CCF + hydrogen atom, [H]	379.1
N-H	CC([NH])CCF + hydrogen atom, [H]	418.4
C-H	CC(N)[CH]CF + hydrogen atom, [H]	422.9
C-H	CC(N)C[CH]F + hydrogen atom, [H]	414.4

### COc1cnc(O)nc1C(F)F

bond	radicals formed	enthalpy of homolysis (kJ/mol)
C-O	methyl radical, [CH3] + [O]c1cnc(O)nc1C(F)F	270.6
C-O	methoxy radical, C[O] + Oc1nc[c]c(C(F)F)n1	423.9
C-O	COc1cn[c]nc1C(F)F + hydroxyl radical, [OH]	491.5
C-C	COc1[c]nc(O)nc1 + F[CH]F	406.7
C-F	COc1cnc(O)nc1[CH]F + fluorine atom, [F]	441.8
C-H	[CH2]Oc1cnc(O)nc1C(F)F + hydrogen atom, [H]	411.2
C-H	COc1[c]nc(O)nc1C(F)F + hydrogen atom, [H]	445.2
O-H	COc1cnc([O])nc1C(F)F + hydrogen atom, [H]	403.6
C-H	COc1cnc(O)nc1[C](F)F + hydrogen atom, [H]	392.6

### O=C1C=C(C2CO2)C(=O)O1

bond	radicals formed	enthalpy of homolysis (kJ/mol)
C-C	O=C1[C]=CC(=O)O1 + [CH]1CO1	487.7
C-H	O=C1[C]=C(C2CO2)C(=O)O1 + hydrogen atom, [H]	503.2
C-H	O=C1C=C([C]2CO2)C(=O)O1 + hydrogen atom, [H]	373.4
C-H	O=C1C=C(C2[CH]O2)C(=O)O1 + hydrogen atom, [H]	439.3

### CCCC(CC=O)S(C)=O

bond	radicals formed	enthalpy of homolysis (kJ/mol)
C-C	methyl radical, [CH3] + [CH2]CC(CC=O)S(C)=O	377.1
C-C	ethyl radical, [CH2]C + [CH2]C(CC=O)S(C)=O	364.2
C-C	[CH2]CC + CS(=O)[CH]CC=O	365.6
C-C	CCC[CH]S(C)=O + [CH2]C=O	338.0
C-C	[CH2]C(CCC)S(C)=O + formyl radical, [CH]=O	345.7
C-S	CCC[CH]CC=O + C[S]=O	224.8
C-S	CCCC(CC=O)[S]=O + methyl radical, [CH3]	226.7
C-H	[CH2]CCC(CC=O)S(C)=O + hydrogen atom, [H]	425.5
C-H	C[CH]CC(CC=O)S(C)=O + hydrogen atom, [H]	415.8
C-H	CC[CH]C(CC=O)S(C)=O + hydrogen atom, [H]	408.5
C-H	CCC[C](CC=O)S(C)=O + hydrogen atom, [H]	396.1
C-H	CCCC([CH]C=O)S(C)=O + hydrogen atom, [H]	371.4
C-H	CCCC(C[C]=O)S(C)=O + hydrogen atom, [H]	376.8
C-H	[CH2]S(=O)C(CC=O)CCC + hydrogen atom, [H]	420.3

### CS(=O)(=O)CC(=O)OO

bond	radicals formed	enthalpy of homolysis (kJ/mol)
C-S	methyl radical, [CH3] + O=C(C[S](=O)=O)OO	311.6
C-S	C[S](=O)=O + [CH2]C(=O)OO	266.7
C-O	CS(=O)(=O)C[C]=O + [O]O	344.2
O-O	CS(=O)(=O)CC([O])=O + hydroxyl radical, [OH]	196.3
C-H	[CH2]S(=O)(=O)CC(=O)OO + hydrogen atom, [H]	441.4
C-H	CS(=O)(=O)[CH]C(=O)OO + hydrogen atom, [H]	425.3
O-H	CS(=O)(=O)CC(=O)O[O] + hydrogen atom, [H]	411.0